Conformers, calculated (gas phase, atoms numbered as in the SMILES, hydrogens last, machine-learned potential, ±0.4 kJ/mol):

CC(=O)NC(F)(F)c1cnccc1S[C@@]1(NO)C[C@@H]1S:

conformer: shape | relative energy (kJ/mol)
1: C1-C2-N4-C5 -11°; C2-N4-C5-F6 54°; N4-C5-C8-C9 121°; C12-C13-S14-C15 18°; C13-S14-C15-N16 -82° | 0.0
2: C1-C2-N4-C5 35°; C2-N4-C5-F6 -60°; N4-C5-C8-C9 -114°; C12-C13-S14-C15 50°; C13-S14-C15-N16 80°; hydrogen bond O17-H···O3 1.88 Å | 3.3
3: C1-C2-N4-C5 170°; C2-N4-C5-F6 62°; N4-C5-C8-C9 -111°; C12-C13-S14-C15 45°; C13-S14-C15-N16 52°; hydrogen bond N4-H···O17 2.18 Å | 4.1
4: C1-C2-N4-C5 169°; C2-N4-C5-F6 167°; N4-C5-C8-C9 -120°; C12-C13-S14-C15 88°; C13-S14-C15-N16 114° | 9.7
5: C1-C2-N4-C5 -16°; C2-N4-C5-F6 59°; N4-C5-C8-C9 -113°; C12-C13-S14-C15 74°; C13-S14-C15-N16 56° | 9.7

CC(=O)NC(F)(F)c1cnccc1S[C@@]1(NO)C[C@H]1S:

1: C1-C2-N4-C5 27°; C2-N4-C5-F6 -61°; N4-C5-C8-C9 -116°; C12-C13-S14-C15 51°; C13-S14-C15-N16 58°; hydrogen bond O17-H···O3 1.80 Å | 0.0
2: C1-C2-N4-C5 -22°; C2-N4-C5-F6 63°; N4-C5-C8-C9 -113°; C12-C13-S14-C15 40°; C13-S14-C15-N16 -109° | 11.1
3: C1-C2-N4-C5 -172°; C2-N4-C5-F6 -62°; N4-C5-C8-C9 107°; C12-C13-S14-C15 -33°; C13-S14-C15-N16 82° | 11.2
4: C1-C2-N4-C5 -172°; C2-N4-C5-F6 -62°; N4-C5-C8-C9 109°; C12-C13-S14-C15 -32°; C13-S14-C15-N16 82° | 16.5
5: C1-C2-N4-C5 167°; C2-N4-C5-F6 -172°; N4-C5-C8-C9 130°; C12-C13-S14-C15 133°; C13-S14-C15-N16 102° | 22.7

C1CO[C@@H]2OCC[C@@H]2C1:

1: O5 on C4 equatorial; C7 on C8 axial | 0.0
2: differs in other angles | 10.3
3: differs in other angles | 16.0

Cc1ccc(/C=C/C(=O)OCS(C)(=O)=O)cc1:

1: C4-C5-C6-C7 180°; C6-C7-C8-O9 0°; C7-C8-O10-C11 -179°; C8-O10-C11-S12 -97°; O10-C11-S12-C13 67° | 0.0
2: C4-C5-C6-C7 -174°; C6-C7-C8-O9 2°; C7-C8-O10-C11 179°; C8-O10-C11-S12 98°; O10-C11-S12-C13 -64° | 0.4
3: C4-C5-C6-C7 180°; C6-C7-C8-O9 -174°; C7-C8-O10-C11 -178°; C8-O10-C11-S12 98°; O10-C11-S12-C13 -65° | 1.9
4: C4-C5-C6-C7 2°; C6-C7-C8-O9 0°; C7-C8-O10-C11 -174°; C8-O10-C11-S12 105°; O10-C11-S12-C13 62° | 4.3